**Proton affinities, computed (isolated molecules, 298.15 K, from a machine-learned potential, ±2 kJ/mol)**

**C=CC(=C)CCO**

ion formed,atom,proton affinity (kJ/mol)
C=CC(=C)CC[OH2+],O,810.6

**Nc1cccc(C(=O)OCCO)c1**

ion formed,atom,proton affinity (kJ/mol)
Nc1cccc(C(=[OH+])OCCO)c1,O,900.4
[NH3+]c1cccc(C(=O)OCCO)c1,N,871.8
Nc1cccc(C(=O)[OH+]CCO)c1,O,799.9

**COC(=O)C1CC1C=CCF**

ion formed,atom,proton affinity (kJ/mol)
COC(=[OH+])C1CC1C=CCF,O,870.0
C[OH+]C(=O)C1CC1C=CCF,O,791.3

**O=CCOC(=O)NCCc1ccccc1**

ion formed,atom,proton affinity (kJ/mol)
O=CCOC(=[OH+])NCCc1ccccc1,O,897.3
O=CC[OH+]C(=O)NCCc1ccccc1,O,797.5

**CN(C)C(C)(C)CCc1ccccc1**

ion formed,atom,proton affinity (kJ/mol)
C[NH+](C)C(C)(C)CCc1ccccc1,N,1010.4

**OCC(O)CCCl**

ion formed,atom,proton affinity (kJ/mol)
OCC([OH2+])CCCl,O,837.1
OC(C[OH2+])CCCl,O,813.5

**N#Cc1cccc(C(F)(F)F)c1**

ion formed,atom,proton affinity (kJ/mol)
[NH+]#Cc1cccc(C(F)(F)F)c1,N,787.5

**C=CCC(=O)c1cccc(S)c1**

ion formed,atom,proton affinity (kJ/mol)
C=CCC(=[OH+])c1cccc(S)c1,O,875.2
C=CCC(=O)c1cccc([SH2+])c1,S,784.7

**N#CC1=NCCO1**

ion formed,atom,proton affinity (kJ/mol)
N#CC1=[NH+]CCO1,N,850.1
[NH+]#CC1=NCCO1,N,755.0
N#CC1=NCC[OH+]1,O,684.0

**N#CC(O)CCF**

ion formed,atom,proton affinity (kJ/mol)
[NH+]#CC(O)CCF,N,785.4
N#CC([OH2+])CCF,O,744.7